A relaxed molecule, computed positions (Å). Atoms in the order of the SMILES, hydrogens last

atom x y z
C1 -0.449 -1.218 2.611
C2 -1.246 0.009 2.216
C3 -1.177 1.092 3.272
S4 -2.205 2.537 2.915
O5 -0.684 0.587 1.020
C6 -1.055 0.014 -0.144
O7 -1.815 -0.919 -0.211
C8 -0.382 0.666 -1.320
C9 0.825 -0.136 -1.850
C10 0.377 -1.488 -2.401
C11 1.455 0.681 -2.975
C12 1.853 -0.346 -0.741
H13 -0.497 -1.967 1.824
H14 0.593 -0.952 2.790
H15 -0.860 -1.651 3.522
H16 -2.281 -0.255 2.008
H17 -1.557 0.693 4.212
H18 -0.144 1.398 3.429
H19 -1.581 2.876 1.783
H20 -1.126 0.753 -2.113
H21 -0.050 1.663 -1.033
H22 -0.351 -1.358 -3.203
H23 -0.085 -2.102 -1.631
H24 1.236 -2.025 -2.805
H25 0.739 0.851 -3.781
H26 2.313 0.153 -3.393
H27 1.797 1.651 -2.613
H28 2.735 -0.850 -1.139
H29 1.452 -0.962 0.064
H30 2.168 0.606 -0.312

SMILES: C[C@@H](CS)OC(=O)CC(C)(C)C